Isomers, computed (isolated molecules, 298.15 K)

**C5H4BrClN6O3S (±1.1 kJ/mol)**

{"isomer": "O=[N+]([O-])[C@]1(Br)CCS[C@@]1(Cl)/N=N/c1nnon1", "delta_h_relative_to_the_lowest_isomer_listed_kj_per_mol": 0}
{"isomer": "O=[N+]([O-])[C@]1(Br)CCS[C@]1(Cl)/N=N/c1nnon1", "delta_h_relative_to_the_lowest_isomer_listed_kj_per_mol": 1}

**C11H17F3O3 (±1.1 kJ/mol)**

{"isomer": "CCO[C@H]1C[C@@H](OC(F)(F)F)[C@H]2OCCC[C@@H]21", "delta_h_relative_to_the_lowest_isomer_listed_kj_per_mol": 8}
{"isomer": "CCO[C@H]1C[C@H](OC(F)(F)F)[C@H]2OCCC[C@H]21", "delta_h_relative_to_the_lowest_isomer_listed_kj_per_mol": 4}
{"isomer": "CCO[C@H]1C[C@@H](OC(F)(F)F)[C@H]2OCCC[C@H]21", "delta_h_relative_to_the_lowest_isomer_listed_kj_per_mol": 8}
{"isomer": "CCO[C@H]1C[C@H](OC(F)(F)F)[C@H]2OCCC[C@@H]21", "delta_h_relative_to_the_lowest_isomer_listed_kj_per_mol": 0}

**C6H10FNO2 (±0.8 kJ/mol)**

{"isomer": "CCO[C@H]1C[C@](F)(C=O)N1", "delta_h_relative_to_the_lowest_isomer_listed_kj_per_mol": 0}
{"isomer": "CCO[C@H]1C[C@@](F)(C=O)N1", "delta_h_relative_to_the_lowest_isomer_listed_kj_per_mol": 7}

**C15H20N4O (±4 kJ/mol)**

{"isomer": "CC[C@](CN)(Nc1cccc2c1CCC2)c1ncno1", "delta_h_relative_to_the_lowest_isomer_listed_kj_per_mol": 0}
{"isomer": "CC[C@H]1C[C@]2([C@H](N)O)CCC[C@]12C#Cc1cnncn1", "delta_h_relative_to_the_lowest_isomer_listed_kj_per_mol": 211}